Calculated reaction enthalpies from bond strengths (gas phase, 298.15 K, bond dissociation enthalpies in kJ/mol, ±2 kJ/mol):

O=[N+]([O-])OCC(O)CCl + CCl (chloromethane) → C (methane) + O=[N+]([O-])OCC(O)C(Cl)Cl: ΔH -5.4 kJ/mol
  broken: H-C in O=[N+]([O-])OCC(O)CCl 415.4, C-Cl in CCl (chloromethane) 349.7
  formed: H-C in C (methane) 438.0, C-Cl in O=[N+]([O-])OCC(O)C(Cl)Cl 332.5

OC(CBr)CBr + N (ammonia) → NBr + CC(O)CBr: ΔH 99.7 kJ/mol
  broken: Br-C in OC(CBr)CBr 298.7, N-H in N (ammonia) 448.6
  formed: Br-N in NBr 217.8, C-H in CC(O)CBr 429.8

OC(CC1CC1)CC(F)(F)F + OO (hydrogen peroxide) → OC(O)CC(F)(F)F + OCC1CC1 (hydroxymethylcyclopropane): ΔH -233.1 kJ/mol
  broken: C-C in OC(CC1CC1)CC(F)(F)F 352.8, O-O in OO (hydrogen peroxide) 209.5
  formed: C-O in OC(O)CC(F)(F)F 410.8, C-O in OCC1CC1 (hydroxymethylcyclopropane) 384.6

OC(CCl)CC(F)(F)F + O (water) → OCC(O)CCl + FC(F)F (fluoroform): ΔH 66.6 kJ/mol
  broken: C-C in OC(CCl)CC(F)(F)F 418.8, O-H in O (water) 496.4
  formed: C-O in OCC(O)CCl 402.5, C-H in FC(F)F (fluoroform) 446.1

OC(CCl)CC1CC1 + C (methane) → CO (methanol) + ClCCCC1CC1: ΔH 42.3 kJ/mol
  broken: O-C in OC(CCl)CC1CC1 398.7, C-H in C (methane) 438.0
  formed: O-C in CO (methanol) 384.1, C-H in ClCCCC1CC1 410.3

OC(CF)CC1CC1 + ClCl (chlorine) → OC(CF)C(Cl)C1CC1 + Cl (hydrogen chloride): ΔH -128.0 kJ/mol
  broken: C-H in OC(CF)CC1CC1 409.7, Cl-Cl in ClCl (chlorine) 242.0
  formed: C-Cl in OC(CF)C(Cl)C1CC1 348.6, H-Cl in Cl (hydrogen chloride) 431.1